# Computed enthalpies of homolysis of N#Cc1ccc(C=COCC2CO2)cc1 (gas phase, 298.15 K, machine-learned potential, ±0.6 kcal/mol)

bond,radicals formed,enthalpy of homolysis (kcal/mol)
C-O,N#Cc1ccc(C=C[O])cc1 + [CH2]C1CO1,55.5
C-C,[CH2]OC=Cc1ccc(C#N)cc1 + [CH]1CO1,94.0
C-H,N#Cc1ccc(C=CO[CH]C2CO2)cc1 + [H],95.3
C-O,[CH]=Cc1ccc(C#N)cc1 + [O]CC1CO1,101.5
C-H,N#Cc1ccc(C=COC[C]2CO2)cc1 + [H],102.5
C-H,N#Cc1ccc(C=COCC2[CH]O2)cc1 + [H],103.9
C-H,N#Cc1ccc([C]=COCC2CO2)cc1 + [H],105.5
C-H,N#Cc1ccc(C=[C]OCC2CO2)cc1 + [H],110.1
C-H,N#Cc1c[c]c(C=COCC2CO2)cc1 + [H],112.8
C-H,N#Cc1[c]cc(C=COCC2CO2)cc1 + [H],114.0
C-C,N#Cc1cc[c]cc1 + [CH]=COCC1CO1,118.7
C-C,[C]#N + [c]1ccc(C=COCC2CO2)cc1,135.2